Heats of reaction (calculated, isolated molecules, 298.15 K, ±0.6 kcal/mol)

reaction                                                                          heat of reaction (kcal/mol)  ΔG (kcal/mol)  log10 K
O=COCS + chlorine (ClCl) = O=COC(S)Cl + hydrogen chloride (Cl)                    -24.7                        -24.3          17.8
O=COCS + hydrogen peroxide (OO) = O=C(O)OCS + water (O)                           -81.4                        -80.0          58.7
O=COCS + water (O) = formic acid (O=CO) + OCS                                     2.8                          1.3            -0.9
COC(CC(F)F)OC + methane (C) = CC(F)F + COC(C)OC                                   1.5                          -0.5           0.4
COC(CC(F)F)OC + chlorine (ClCl) = COC(Cl)(CC(F)F)OC + hydrogen chloride (Cl)      -33.1                        -31.9          23.4
COC(CC(F)F)OC + methane (C) = CCC(OC)OC + FCF                                     9.0                          7.4            -5.4
COC(CC(F)F)OC + chlorine (ClCl) = COC(OC)C(Cl)C(F)F + hydrogen chloride (Cl)      -25.0                        -24.0          17.6
N#CC1CC(C=O)CO1 + water (O) = N#CC1CC(C(O)O)CO1                                   -9.3                         2.8            -2.1
N#CC1CC(C=O)CO1 + water (O) = NC(=O)C1CC(C=O)CO1                                  -22.3                        -10.9          8.0
N#CC1CC(C=O)CO1 + hydroxylamine (NO) = N#CC1CC(C=NO)CO1 + water (O)               -12.8                        -11.5          8.4
N#CC1CC(C=O)CO1 + chlorine (ClCl) = N#CC1CC(Cl)(C=O)CO1 + hydrogen chloride (Cl)  -28.1                        -27.3          20.0
N#CC1CC(C=O)CO1 + methane (C) = formaldehyde (C=O) + CC1COC(C#N)C1                9.2                          7.7            -5.7
N#CC1CC(C=O)CO1 + chlorine (ClCl) = N#CC1(Cl)CC(C=O)CO1 + hydrogen chloride (Cl)  -28.1                        -27.6          20.2
N#CC1CC(C=O)CO1 + hydrogen ([H][H]) = N#CC1CC(CO)CO1                              -18.3                        -9.0           6.6
N#CC1CC(C=O)CO1 + methanol (CO) = COC(O)C1COC(C#N)C1                              -13.3                        -0.5           0.3
CSCNC(=O)CS + methane (C) = methanethiol (CS) + CSCNC(C)=O                        3.2                          0.4            -0.3
CSCNC(=O)CS + hydrogen peroxide (OO) = CS(=O)CNC(=O)CS + water (O)                -52.7                        -50.9          37.3
CSCNC(=O)CS + chlorine (ClCl) = O=C(CS)NCSCCl + hydrogen chloride (Cl)            -26.8                        -25.7          18.8
CSCNC(=O)CS + chlorine (ClCl) = CSCNC(=O)C(S)Cl + hydrogen chloride (Cl)          -25.6                        -24.5          18.0
CSCNC(=O)CS + methane (C) = CCS + CSCNC=O                                         8.7                          6.4            -4.7
CSCNC(=O)CS + water (O) = CSCN + O=C(O)CS                                         8.0                          6.1            -4.5